# Conformers (computed, gas phase, atoms numbered as in the SMILES, hydrogens last, machine-learned potential, ±0.1 kcal/mol)

## NC(=O)C(=O)C(=O)[SiH3]

conformer  shape                                                  energy above the lowest (kcal/mol)
1          H9-N1-C2-O3 -179°; N1-C2-C4-O5 2°; C2-C4-C6-O7 143°    0.00
2          H9-N1-C2-O3 -5°; N1-C2-C4-O5 -23°; C2-C4-C6-O7 -49°    1.36
3          H9-N1-C2-O3 -178°; N1-C2-C4-O5 -6°; C2-C4-C6-O7 -101°  1.94

## NC(=O)C(=O)C(F)F

conformer  shape                                                 energy above the lowest (kcal/mol)
1          H9-N1-C2-O3 177°; N1-C2-C4-O5 10°; C2-C4-C6-F7 -168°  0.00
2          H9-N1-C2-O3 179°; N1-C2-C4-O5 1°; C2-C4-C6-F7 60°     1.61

## NC(=O)C(=O)C1CCC1

conformer  shape                                                energy above the lowest (kcal/mol)
1          H10-N1-C2-O3 180°; N1-C2-C4-O5 0°; C2-C4-C6-C7 77°   0.00
2          H10-N1-C2-O3 0°; N1-C2-C4-O5 -1°; C2-C4-C6-C7 -178°  0.39
3          H10-N1-C2-O3 0°; N1-C2-C4-O5 0°; C2-C4-C6-C7 53°     1.52